Electron affinities of radicals, calculated (gas phase, 298.15 K, machine-learned potential, ±1.9 kJ/mol)

radical	anion	electron affinity (kJ/mol)
C#CCC[CH]S(C)=O	C#CCC[CH-]S(C)=O	167
C#CCCCS([CH2])=O	C#CCCCS([CH2-])=O	181
C#CCCC[CH]C(=O)O	C#CCCC[CH-]C(=O)O	187
C#CCCCCC[O]	C#CCCCCC[O-]	197
[C]#CCCCN(C)C	[C-]#CCCCN(C)C	277
[C]#CCCCOC	[C-]#CCCCOC	281
[C]#CCCCC=C	[C-]#CCCCC=C	283
[C]#CCCCC#CC	[C-]#CCCCC#CC	285
[C]#CCCCCC=C	[C-]#CCCCCC=C	285
[C]#CCCCCC#C	[C-]#CCCCCC#C	290
[C]#CCCCCCO	[C-]#CCCCCCO	291
[C]#CCCCCC(=O)O	[C-]#CCCCCC(=O)O	292
[C]#CCCCF	[C-]#CCCCF	294
[C]#CCCCCl	[C-]#CCCCCl	300
[C]#CCCF	[C-]#CCCF	302
[C]#CCCCS(C)=O	[C-]#CCCCS(C)=O	318
C#CCCCCC([O])=O	C#CCCCCC(=O)[O-]	337